**Effects of one substituent, calculated (gas phase, 298.15 K, machine-learned potential, ±0.5 kcal/mol)**

Bond dissociation enthalpy:

substituent	molecule	product	bond dissociation enthalpy (kcal/mol)
methoxycarbonyl	COC(=O)CNC(=O)NCN(C)C	COC(=O)CNC([NH])=O + [CH2]N(C)C	87.5
acetamido	CC(=O)NCNC(=O)NCN(C)C	CC(=O)NCNC([NH])=O + [CH2]N(C)C	87.1
benzyl	CN(C)CNC(=O)NCCc1ccccc1	[CH2]N(C)C + [NH]C(=O)NCCc1ccccc1	88.0
acetoxy	CC(=O)OCNC(=O)NCN(C)C	CC(=O)OCNC([NH])=O + [CH2]N(C)C	85.6
methylsulfonyl	CN(C)CNC(=O)NCS(C)(=O)=O	[CH2]N(C)C + CS(=O)(=O)CNC([NH])=O	89.8
isopropyl	CC(C)CNC(=O)NCN(C)C	CC(C)CNC([NH])=O + [CH2]N(C)C	86.9
ethyl	CCCNC(=O)NCN(C)C	CCCNC([NH])=O + [CH2]N(C)C	86.5
carbamoyl	CN(C)CNC(=O)NCC(N)=O	[CH2]N(C)C + [NH]C(=O)NCC(N)=O	88.5
chloro	CN(C)CNC(=O)NCCl	[CH2]N(C)C + [NH]C(=O)NCCl	88.5
bromo	CN(C)CNC(=O)NCBr	[CH2]N(C)C + [NH]C(=O)NCBr	89.2
methoxy	COCNC(=O)NCN(C)C	COCNC([NH])=O + [CH2]N(C)C	87.9
fluoro	CN(C)CNC(=O)NCF	[CH2]N(C)C + [NH]C(=O)NCF	88.7

substituent	molecule	product	bond dissociation enthalpy (kcal/mol)
oxiranyl	N=C(CC1CO1)OCC=O	N=[C]OCC=O + [CH2]C1CO1	93.4
nitro	N=C(C[N+](=O)[O-])OCC=O	N=[C]OCC=O + [CH2][N+](=O)[O-]	91.8
cyano	N#CCC(=N)OCC=O	[CH2]C#N + N=[C]OCC=O	85.0
trimethylsilyl	C[Si](C)(C)CC(=N)OCC=O	[CH2][Si](C)(C)C + N=[C]OCC=O	96.4
H	CC(=N)OCC=O	[CH3] + N=[C]OCC=O	96.7
2-thienyl	N=C(Cc1cccs1)OCC=O	N=[C]OCC=O + [CH2]c1cccs1	81.4

Deprotonation enthalpy:

substituent	molecule	product	deprotonation enthalpy (kcal/mol)
H	NC(=O)CC=O	NC(=O)[CH-]C=O	337.6
2-oxopropyl	CC(=O)CC(=O)CC(N)=O	CC(=O)CC(=O)[CH-]C(N)=O	337.9
ethyl	CCC(=O)CC(N)=O	CCC(=O)[CH-]C(N)=O	341.0
methoxymethyl	COCC(=O)CC(N)=O	COCC(=O)[CH-]C(N)=O	337.2
fluoromethyl	NC(=O)CC(=O)CF	NC(=O)[CH-]C(=O)CF	333.8
amino	NC(=O)CC(N)=O	NC(=O)[CH-]C(N)=O	348.4
bromo	NC(=O)CC(=O)Br	NC(=O)[CH-]C(=O)Br	324.5
hydroxy	NC(=O)CC(=O)O	NC(=O)[CH-]C(=O)O	339.5
cyanomethyl	N#CCC(=O)CC(N)=O	N#CCC(=O)[CH-]C(N)=O	328.3
chloro	NC(=O)CC(=O)Cl	NC(=O)[CH-]C(=O)Cl	327.5
carboxy	NC(=O)CC(=O)C(=O)O	NC(=O)[CH-]C(=O)C(=O)O	317.8
oxiranyl	NC(=O)CC(=O)C1CO1	NC(=O)[CH-]C(=O)C1CO1	336.4